## Computed geometry and vibrations of C#C/C=C(/n1cnnc1Sc1ncn[nH]1)[Si](C)(C)C, C11H14N6SSi (isolated molecules, Å, at the energy minimum)

Frequencies (harmonic, cm-1): 9, 31, 46, 59, 77, 85, 99, 135, 143, 148, 153, 160, 169, 179, 202, 211, 215, 232, 246, 265, 294, 326, 369, 416, 460, 505, 538, 564, 584, 646, 648, 650, 663, 666, 687, 697, 706, 707, 711, 771, 780, 787, 836, 853, 870, 875, 889, 901, 903, 968, 976, 1024, 1051, 1053, 1106, 1168, 1203, 1228, 1283, 1289, 1292, 1299, 1303, 1317, 1341, 1384, 1401, 1450, 1455, 1460, 1462, 1467, 1470, 1478, 1479, 1520, 1538, 1619, 2160, 3028, 3030, 3033, 3107, 3110, 3116, 3121, 3128, 3129, 3150, 3274, 3276, 3456, 3510
Zero-point energy: 152.8 kcal/mol
Entropy at 298.15 K (vibrations below 60 cm^-1 counted as 60): 625.2 J/(mol K)
Rotational constants (GHz): 0.568, 0.206, 0.187

33
C11H14N6SSi
C -2.72 -3.74 1.00
C -2.33 -2.62 1.22
C -1.91 -1.29 1.50
C -0.76 -0.76 1.03
N -0.49 0.59 1.45
C -0.03 1.02 2.66
N 0.25 2.30 2.63
N -0.05 2.74 1.36
C -0.47 1.70 0.67
S -1.05 1.63 -0.97
C -0.26 3.03 -1.66
N -0.20 3.20 -2.97
C 0.43 4.41 -3.06
N 0.76 4.96 -1.91
N 0.29 4.06 -1.01
Si 0.56 -1.65 -0.02
C 1.14 -3.12 0.96
C -0.20 -2.18 -1.64
C 1.96 -0.45 -0.26
H -3.06 -4.73 0.80
H -2.57 -0.69 2.12
H 0.09 0.37 3.51
H 0.66 4.88 -4.00
H 0.39 4.15 -0.01
H 0.32 -3.79 1.21
H 1.62 -2.81 1.89
H 1.88 -3.69 0.39
H 0.54 -2.73 -2.23
H -0.52 -1.31 -2.22
H -1.06 -2.83 -1.48
H 2.31 -0.05 0.69
H 2.80 -0.97 -0.74
H 1.68 0.38 -0.91